Conformers (computed, isolated molecules, atoms numbered as in the SMILES, hydrogens last, ±0.4 kJ/mol)

CC(=O)N[C@@H]1SN[C@@H]2CCCC[C@]12NCc1nnsn1

| conformer | shape | energy above the lowest (kJ/mol) |
| --- | --- | --- |
| 1 | C1-C2-N4-C5 170°; C2-N4-C5-S6 -125°; C12-C13-N14-C15 -63°; C13-N14-C15-C16 -171°; N14-C15-C16-N17 -153°; N7 on C8 axial; N14 on C13 axial; C5 on C13 equatorial | 0.0 |
| 2 | C1-C2-N4-C5 172°; C2-N4-C5-S6 -168°; C12-C13-N14-C15 160°; C13-N14-C15-C16 60°; N14-C15-C16-N17 73°; N7 on C8 axial; N14 on C13 axial; C5 on C13 equatorial; hydrogen bond N14-H···O3 2.12 Å | 0.8 |
| 3 | C1-C2-N4-C5 173°; C2-N4-C5-S6 -149°; C12-C13-N14-C15 -57°; C13-N14-C15-C16 -167°; N14-C15-C16-N17 48° | 11.0 |
| 4 | C1-C2-N4-C5 6°; C2-N4-C5-S6 -141°; C12-C13-N14-C15 163°; C13-N14-C15-C16 175°; N14-C15-C16-N17 62°; N7 on C8 axial; N14 on C13 axial; C5 on C13 equatorial | 17.3 |
| 5 | C1-C2-N4-C5 173°; C2-N4-C5-S6 -151°; C12-C13-N14-C15 -54°; C13-N14-C15-C16 -96°; N14-C15-C16-N17 177° | 18.0 |

CC(C)[C@H]1CC[C@@H](C(C)(C)C)CC1

| conformer | shape | energy above the lowest (kJ/mol) |
| --- | --- | --- |
| 1 | C1-C2-C4-C5 59°; C6-C7-C8-C9 63°; C2 on C4 axial; C8 on C7 equatorial | 0.0 |
| 2 | C1-C2-C4-C5 158°; C6-C7-C8-C9 -59°; C2 on C4 axial; C8 on C7 equatorial | 14.2 |
| 3 | C1-C2-C4-C5 -178°; C6-C7-C8-C9 72° | 14.3 |
| 4 | C1-C2-C4-C5 -67°; C6-C7-C8-C9 -67° | 17.1 |
| 5 | C1-C2-C4-C5 163°; C6-C7-C8-C9 -67° | 17.1 |

CC(C)[C@H]1CC[C@H](C(C)(C)C)CC1

| conformer | shape | energy above the lowest (kJ/mol) |
| --- | --- | --- |
| 1 | C1-C2-C4-C5 57°; C6-C7-C8-C9 59°; C2 on C4 equatorial; C8 on C7 equatorial | 0.0 |
| 2 | C1-C2-C4-C5 168°; C6-C7-C8-C9 -63°; C2 on C4 equatorial; C8 on C7 equatorial | 0.4 |
| 3 | C1-C2-C4-C5 47°; C6-C7-C8-C9 -73° | 22.6 |
| 4 | C1-C2-C4-C5 176°; C6-C7-C8-C9 -54° | 23.8 |

C=CN1CCC(Cc2ccccc2)CC1

| conformer | shape | energy above the lowest (kJ/mol) |
| --- | --- | --- |
| 1 | C1-C2-N3-C4 -8°; C5-C6-C7-C8 -177°; C6-C7-C8-C9 77° | 0.0 |
| 2 | C1-C2-N3-C4 143°; C5-C6-C7-C8 -177°; C6-C7-C8-C9 -103° | 0.1 |
| 3 | C1-C2-N3-C4 143°; C5-C6-C7-C8 63°; C6-C7-C8-C9 90° | 3.9 |
| 4 | C1-C2-N3-C4 -9°; C5-C6-C7-C8 64°; C6-C7-C8-C9 74° | 20.1 |

CC(=O)[C@@H]1C[C@@H](C(C)C)CO1

| conformer | shape | energy above the lowest (kJ/mol) |
| --- | --- | --- |
| 1 | C1-C2-C4-C5 128°; C5-C6-C7-C8 176° | 0.0 |
| 2 | C1-C2-C4-C5 137°; C5-C6-C7-C8 175° | 0.1 |
| 3 | C1-C2-C4-C5 -89°; C5-C6-C7-C8 177° | 6.1 |
| 4 | C1-C2-C4-C5 130°; C5-C6-C7-C8 51° | 6.9 |

CC(=O)[C@@H]1C[C@H](C(C)C)CO1

| conformer | shape | energy above the lowest (kJ/mol) |
| --- | --- | --- |
| 1 | C1-C2-C4-C5 94°; C5-C6-C7-C8 -175° | 0.0 |
| 2 | C1-C2-C4-C5 146°; C5-C6-C7-C8 52° | 4.0 |
| 3 | C1-C2-C4-C5 146°; C5-C6-C7-C8 -56° | 5.4 |
| 4 | C1-C2-C4-C5 94°; C5-C6-C7-C8 180° | 7.4 |